# Calculated effects of one substituent (isolated molecules, 298.15 K, ±0.5 kcal/mol)

## Bond dissociation enthalpy

| substituent | molecule | product | bond dissociation enthalpy (kcal/mol) |
| --- | --- | --- | --- |
| methoxy | COCC(CO)CO | COC[CH]CO + [CH2]O | 88.1 |
| 4-methoxyphenyl | COc1ccc(CC(CO)CO)cc1 | COc1ccc(C[CH]CO)cc1 + [CH2]O | 87.6 |
| methylthio | CSCC(CO)CO | CSC[CH]CO + [CH2]O | 84.1 |
| H | CC(CO)CO | C[CH]CO + [CH2]O | 87.0 |
| vinyl | C=CCC(CO)CO | C=CC[CH]CO + [CH2]O | 87.5 |
| cyclobutyl | OCC(CO)CC1CCC1 | [CH2]O + OC[CH]CC1CCC1 | 86.9 |
| phenyl | OCC(CO)Cc1ccccc1 | [CH2]O + OC[CH]Cc1ccccc1 | 87.6 |
| benzyl | OCC(CO)CCc1ccccc1 | [CH2]O + OC[CH]CCc1ccccc1 | 87.2 |
| chloromethyl | OCC(CO)CCCl | [CH2]O + OC[CH]CCCl | 86.6 |
| ethynyl | C#CCC(CO)CO | C#CC[CH]CO + [CH2]O | 88.6 |

| substituent | molecule | product | bond dissociation enthalpy (kcal/mol) |
| --- | --- | --- | --- |
| tert-butyl | CC(O)CCC(C)(C)C | C[CH]O + [CH2]CC(C)(C)C | 85.5 |
| mercapto | CC(O)CCS | C[CH]O + [CH2]CS | 86.0 |
| methyl | CCCC(C)O | [CH2]CC + C[CH]O | 86.0 |
| aminomethyl | CC(O)CCCN | C[CH]O + [CH2]CCN | 89.1 |
| ethynyl | C#CCCC(C)O | C#CC[CH2] + C[CH]O | 87.8 |
| acetyl | CC(=O)CCC(C)O | [CH2]CC(C)=O + C[CH]O | 87.2 |
| methylthio | CSCCC(C)O | [CH2]CSC + C[CH]O | 86.9 |
| formyl | CC(O)CCC=O | C[CH]O + [CH2]CC=O | 87.0 |
| methoxy | COCCC(C)O | [CH2]COC + C[CH]O | 89.1 |
| isopropyl | CC(C)CCC(C)O | [CH2]CC(C)C + C[CH]O | 85.9 |
| bromo | CC(O)CCBr | C[CH]O + [CH2]CBr | 85.1 |
| benzyl | CC(O)CCCc1ccccc1 | C[CH]O + [CH2]CCc1ccccc1 | 86.4 |
| acetoxy | CC(=O)OCCC(C)O | [CH2]COC(C)=O + C[CH]O | 90.4 |
| phenyl | CC(O)CCc1ccccc1 | C[CH]O + [CH2]Cc1ccccc1 | 87.4 |
| methylsulfonyl | CC(O)CCS(C)(=O)=O | C[CH]O + [CH2]CS(C)(=O)=O | 87.5 |
| carboxy | CC(O)CCC(=O)O | C[CH]O + [CH2]CC(=O)O | 87.6 |
| carbamoyl | CC(O)CCC(N)=O | C[CH]O + [CH2]CC(N)=O | 88.6 |
| amino | CC(O)CCN | C[CH]O + [CH2]CN | 89.6 |
| nitro | CC(O)CC[N+](=O)[O-] | C[CH]O + [CH2]C[N+](=O)[O-] | 88.7 |
| cyclopropyl | CC(O)CCC1CC1 | C[CH]O + [CH2]CC1CC1 | 86.2 |
| ethyl | CCCCC(C)O | [CH2]CCC + C[CH]O | 86.0 |
| vinyl | C=CCCC(C)O | [CH2]CC=C + C[CH]O | 86.7 |
| acetamido | CC(=O)NCCC(C)O | [CH2]CNC(C)=O + C[CH]O | 91.6 |
| cyano | CC(O)CCC#N | C[CH]O + [CH2]CC#N | 88.8 |
| hydroxymethyl | CC(O)CCCO | C[CH]O + [CH2]CCO | 87.8 |
| hydroxy | CC(O)CCO | C[CH]O + [CH2]CO | 88.3 |
| trifluoromethyl | CC(O)CCC(F)(F)F | C[CH]O + [CH2]CC(F)(F)F | 87.7 |
| chloro | CC(O)CCCl | C[CH]O + [CH2]CCl | 86.9 |
| dimethylamino | CC(O)CCN(C)C | C[CH]O + [CH2]CN(C)C | 89.7 |
| fluoro | CC(O)CCF | C[CH]O + [CH2]CF | 87.9 |
| methoxycarbonyl | COC(=O)CCC(C)O | [CH2]CC(=O)OC + C[CH]O | 87.6 |
| H | CCC(C)O | [CH2]C + C[CH]O | 85.7 |

## Deprotonation enthalpy

| substituent | molecule | product | deprotonation enthalpy (kcal/mol) |
| --- | --- | --- | --- |
| methylsulfonyl | CS(=O)(=O)C1CCN(CN)C(=O)C1 | CS(=O)(=O)[C-]1CCN(CN)C(=O)C1 | 359.3 |
| formyl | NCN1CCC(C=O)CC1=O | NCN1CC[C-](C=O)CC1=O | 352.5 |
| methoxycarbonyl | COC(=O)C1CCN(CN)C(=O)C1 | COC(=O)[C-]1CCN(CN)C(=O)C1 | 360.8 |
| carboxy | NCN1CCC(C(=O)O)CC1=O | NCN1CC[C-](C(=O)O)CC1=O | 357.7 |
| nitro | NCN1CCC([N+](=O)[O-])CC1=O | NCN1CC[C-]([N+](=O)[O-])CC1=O | 346.4 |
| cyano | N#CC1CCN(CN)C(=O)C1 | N#C[C-]1CCN(CN)C(=O)C1 | 362.6 |
| carbamoyl | NCN1CCC(C(N)=O)CC1=O | NCN1CC[C-](C(N)=O)CC1=O | 364.8 |
| acetyl | CC(=O)C1CCN(CN)C(=O)C1 | CC(=O)[C-]1CCN(CN)C(=O)C1 | 357.1 |